Conformers, computed (gas phase, atoms numbered as in the SMILES, hydrogens last, machine-learned potential, ±0.004 eV)

COc1ccc(CNC(=O)CCCO)cc1

conformer  shape                                                                                                                       ΔE (eV)
1          C1-O2-C3-C4 -180°; C5-C6-C7-N8 90°; C6-C7-N8-C9 81°; C7-N8-C9-O10 10°; N8-C9-C11-C12 94°; hydrogen bond O14-H···O10 2.02 Å  0.000
2          C1-O2-C3-C4 -1°; C5-C6-C7-N8 99°; C6-C7-N8-C9 89°; C7-N8-C9-O10 9°; N8-C9-C11-C12 98°; hydrogen bond O14-H···O10 2.02 Å     0.006
3          C1-O2-C3-C4 180°; C5-C6-C7-N8 -89°; C6-C7-N8-C9 81°; C7-N8-C9-O10 15°; N8-C9-C11-C12 99°                                    0.012
4          C1-O2-C3-C4 0°; C5-C6-C7-N8 77°; C6-C7-N8-C9 -90°; C7-N8-C9-O10 -5°; N8-C9-C11-C12 100°; hydrogen bond O14-H···O10 2.02 Å   0.020
5          C1-O2-C3-C4 -179°; C5-C6-C7-N8 -99°; C6-C7-N8-C9 -84°; C7-N8-C9-O10 -10°; N8-C9-C11-C12 158°                                0.102

C#CCC(=O)OCS

conformer  shape                                                                    ΔE (eV)
1          C2-C3-C4-O5 10°; C3-C4-O6-C7 -177°; C4-O6-C7-S8 77°; O6-C7-S8-H14 -79°   0.000
2          C2-C3-C4-O5 130°; C3-C4-O6-C7 -179°; C4-O6-C7-S8 78°; O6-C7-S8-H14 -80°  0.008
3          C2-C3-C4-O5 1°; C3-C4-O6-C7 180°; C4-O6-C7-S8 175°; O6-C7-S8-H14 74°     0.101
4          C2-C3-C4-O5 121°; C3-C4-O6-C7 179°; C4-O6-C7-S8 177°; O6-C7-S8-H14 73°   0.106
5          C2-C3-C4-O5 104°; C3-C4-O6-C7 177°; C4-O6-C7-S8 171°; O6-C7-S8-H14 73°   0.106

C=C/C=C(/C(=O)OC)C(=O)C(=O)OC

conformer  shape                                                                                          ΔE (eV)
1          C1-C2-C3-C4 -180°; C3-C4-C5-O6 165°; C4-C5-O7-C8 178°; C3-C4-C9-O10 -31°; C4-C9-C11-O12 -46°   0.000
2          C1-C2-C3-C4 180°; C3-C4-C5-O6 -15°; C4-C5-O7-C8 178°; C3-C4-C9-O10 -35°; C4-C9-C11-O12 -37°    0.010
3          C1-C2-C3-C4 -179°; C3-C4-C5-O6 -12°; C4-C5-O7-C8 179°; C3-C4-C9-O10 -36°; C4-C9-C11-O12 143°   0.039
4          C1-C2-C3-C4 180°; C3-C4-C5-O6 -170°; C4-C5-O7-C8 -177°; C3-C4-C9-O10 32°; C4-C9-C11-O12 -139°  0.047

NC(=O)n1cnnc1/N=C/n1ncnn1

conformer  shape                                                                                                       ΔE (eV)
1          H16-N1-C2-O3 -180°; N1-C2-N4-C5 180°; N7-C8-N9-C10 0°; N9-C10-N11-N12 0°; hydrogen bond N1-H···N9 2.01 Å    0.000
2          H16-N1-C2-O3 -180°; N1-C2-N4-C5 179°; N7-C8-N9-C10 0°; N9-C10-N11-N12 180°; hydrogen bond N1-H···N9 2.02 Å  0.018

OCn1nnnc1C#C[C@@H]1CCC[C@@H]1F

conformer  shape                                 ΔE (eV)
1          H16-O1-C2-N3 -86°; O1-C2-N3-N4 -111°  0.000
2          H16-O1-C2-N3 86°; O1-C2-N3-N4 114°    0.010
3          H16-O1-C2-N3 89°; O1-C2-N3-N4 113°    0.044
4          H16-O1-C2-N3 -68°; O1-C2-N3-N4 81°    0.059
5          H16-O1-C2-N3 -69°; O1-C2-N3-N4 83°    0.060